# Enthalpies of homolysis, calculated (isolated molecules, 298.15 K, ±0.016 eV)

## NCCCc1cccs1

bond: radicals formed; enthalpy of homolysis (eV)
C-C: [CH2]CN + [CH2]c1cccs1; 3.281
C-C: [CH2]N + [CH2]Cc1cccs1; 3.605
C-H: NCC[CH]c1cccs1 + [H]; 3.688
C-N: [NH2] + [CH2]CCc1cccs1; 3.733
C-H: N[CH]CCc1cccs1 + [H]; 4.008
N-H: [NH]CCCc1cccs1 + [H]; 4.304
C-H: NC[CH]Cc1cccs1 + [H]; 4.329
C-C: [CH2]CCN + [c]1cccs1; 4.711
C-H: NCCCc1c[c]cs1 + [H]; 4.990
C-H: NCCCc1[c]ccs1 + [H]; 5.007
C-H: NCCCc1cc[c]s1 + [H]; 5.092

## NCCCl

C-C: [CH2]N + [CH2]Cl; 3.567
C-Cl: [CH2]CN + [Cl]; 3.728
C-N: [NH2] + [CH2]CCl; 3.736
C-H: N[CH]CCl + [H]; 3.887
C-H: NC[CH]Cl + [H]; 4.253
N-H: [NH]CCCl + [H]; 4.367

## NCCO

C-C: [CH2]N + [CH2]O; 3.541
C-N: [NH2] + [CH2]CO; 3.821
C-H: N[CH]CO + [H]; 4.055
C-H: NC[CH]O + [H]; 4.066
C-O: [CH2]CN + [OH]; 4.195
N-H: [NH]CCO + [H]; 4.350
O-H: NCC[O] + [H]; 4.622